Isomers (calculated, gas phase, 298.15 K, from a machine-learned potential, ±0.3 kcal/mol)

C12H23BrN2OSi:

isomer: ΔH relative to the lowest isomer listed (kcal/mol)
C[Si](C)(C)[C@@H]1NC[C@@H](Br)[C@@H]2CCC[C@]12/C=N/O: 0.0
C[Si](C)(C)[C@@H]1NC[C@H](Br)[C@@H]2CCC[C@@]12/C=N/O: 4.5
C[Si](C)(C)[C@@H]1NC[C@@H](Br)[C@H]2CCC[C@]21/C=N\O: 8.4
C[Si](C)(C)[C@@H]1NC[C@@H](Br)[C@H]2CCC[C@@]21/C=N/O: 8.5

C9H19N5O3S:

CN[C@@]1([C@@H](N)/C=C/C=N/O)NCC[C@H]1S(N)(=O)=O: 0.0
CN[C@@]1([C@@H](N)/C=C/C=N\O)NCC[C@@H]1S(N)(=O)=O: 4.6
CN[C@@]1([C@@H](N)/C=C\C=N\O)NCC[C@H]1S(N)(=O)=O: 5.8
CN[C@@]1([C@@H](N)/C=C\C=N/O)NCC[C@H]1S(N)(=O)=O: 6.5

C13H22:

C=C[C@@H]1CCC[C@H]2CCCC[C@@H]2C1: 0.0
C=C[C@@H]1CCC[C@@H]2CCCC[C@H]2C1: 0.4
C=C[C@@H]1CCC[C@@H]2CCCC[C@@H]2C1: 2.5
C=C[C@@H]1CCC[C@H]2CCCC[C@H]2C1: 6.3